## Hydrogenation of the C=C bond with [H][H] by substituent (computed, isolated molecules, 298.15 K, ±0.8 kcal/mol)

substituent	molecule	product	reaction enthalpy (kcal/mol)
phenoxy	C[Si](C)(C)C1C=C1Oc1ccccc1	C[Si](C)(C)C1CC1Oc1ccccc1	-57.7
ethyl	CCC1=CC1[Si](C)(C)C	CCC1CC1[Si](C)(C)C	-54.1
formyl	C[Si](C)(C)C1C=C1C=O	C[Si](C)(C)C1CC1C=O	-58.8
difluoromethyl	C[Si](C)(C)C1C=C1C(F)F	C[Si](C)(C)C1CC1C(F)F	-60.2
H	C[Si](C)(C)C1C=C1	C[Si](C)(C)C1CC1	-57.1